# Effects of one substituent (computed, isolated molecules, 298.15 K, ±0.6 kcal/mol)

## Bond dissociation enthalpy

substituent: molecule, product, bond dissociation enthalpy (kcal/mol)
trimethylsilyl: C[Si](C)(C)CN(C=O)CC(F)(F)F, C[Si](C)(C)[CH]N(C=O)CC(F)(F)F + [H], 89.2
H: CN(C=O)CC(F)(F)F, [CH2]N(C=O)CC(F)(F)F + [H], 94.7
silyl: O=CN(C[SiH3])CC(F)(F)F, O=CN([CH][SiH3])CC(F)(F)F + [H], 88.8
oxiranyl: O=CN(CC1CO1)CC(F)(F)F, O=CN([CH]C1CO1)CC(F)(F)F + [H], 94.7
hydroxy: O=CN(CO)CC(F)(F)F, O=CN([CH]O)CC(F)(F)F + [H], 96.4
carboxymethyl: O=CN(CCC(=O)O)CC(F)(F)F, O=CN([CH]CC(=O)O)CC(F)(F)F + [H], 95.0
mercapto: O=CN(CS)CC(F)(F)F, O=CN([CH]S)CC(F)(F)F + [H], 93.5

substituent: molecule, product, bond dissociation enthalpy (kcal/mol)
dimethylamino: CN(C)c1nccc(N)n1, CN(C)c1n[c]cc(N)n1 + [H], 106.3
methoxycarbonyl: COC(=O)c1nccc(N)n1, COC(=O)c1n[c]cc(N)n1 + [H], 107.5
amino: Nc1ccnc(N)n1, Nc1c[c]nc(N)n1 + [H], 107.1
mercapto: Nc1ccnc(S)n1, Nc1c[c]nc(S)n1 + [H], 107.6
nitro: Nc1ccnc([N+](=O)[O-])n1, Nc1c[c]nc([N+](=O)[O-])n1 + [H], 108.9
chloro: Nc1ccnc(Cl)n1, Nc1c[c]nc(Cl)n1 + [H], 108.2
carboxy: Nc1ccnc(C(=O)O)n1, Nc1c[c]nc(C(=O)O)n1 + [H], 109.0
ethyl: CCc1nccc(N)n1, CCc1n[c]cc(N)n1 + [H], 106.8
bromo: Nc1ccnc(Br)n1, Nc1c[c]nc(Br)n1 + [H], 108.1
hydroxy: Nc1ccnc(O)n1, Nc1c[c]nc(O)n1 + [H], 108.1
formyl: Nc1ccnc(C=O)n1, Nc1c[c]nc(C=O)n1 + [H], 108.0
phenyl: Nc1ccnc(-c2ccccc2)n1, Nc1c[c]nc(-c2ccccc2)n1 + [H], 106.7
benzyl: Nc1ccnc(Cc2ccccc2)n1, Nc1c[c]nc(Cc2ccccc2)n1 + [H], 107.1
fluoro: Nc1ccnc(F)n1, Nc1c[c]nc(F)n1 + [H], 108.6
H: Nc1ccncn1, Nc1c[c]ncn1 + [H], 107.3
methoxy: COc1nccc(N)n1, COc1n[c]cc(N)n1 + [H], 107.6
tert-butyl: CC(C)(C)c1nccc(N)n1, CC(C)(C)c1n[c]cc(N)n1 + [H], 106.7
methylsulfonyl: CS(=O)(=O)c1nccc(N)n1, CS(=O)(=O)c1n[c]cc(N)n1 + [H], 108.7
cyclopropyl: Nc1ccnc(C2CC2)n1, Nc1c[c]nc(C2CC2)n1 + [H], 106.7
hydroxymethyl: Nc1ccnc(CO)n1, Nc1c[c]nc(CO)n1 + [H], 108.1

## Deprotonation enthalpy

substituent: molecule, product, deprotonation enthalpy (kcal/mol)
benzyl: O=C(CF)C(=O)CCc1ccccc1, O=C([CH-]F)C(=O)CCc1ccccc1, 345.2
aminomethyl: NCCC(=O)C(=O)CF, NCCC(=O)C(=O)[CH-]F, 347.8
4-aminophenyl: Nc1ccc(CC(=O)C(=O)CF)cc1, Nc1ccc(CC(=O)C(=O)[CH-]F)cc1, 346.4
H: CC(=O)C(=O)CF, CC(=O)C(=O)[CH-]F, 349.2
cyclobutyl: O=C(CF)C(=O)CC1CCC1, O=C([CH-]F)C(=O)CC1CCC1, 348.2
methoxymethyl: COCCC(=O)C(=O)CF, COCCC(=O)C(=O)[CH-]F, 347.9